# Conformers, calculated (gas phase, atoms numbered as in the SMILES, hydrogens last, ±0.4 kJ/mol)

## N#C[C@@H](O)Cc1ccc(N)cc1

conformer: shape, energy above the lowest (kJ/mol)
1: C2-C3-O4-H14 71°; C2-C3-C5-C6 -68°; C3-C5-C6-C7 86°; C8-C9-N10-H19 157°, 0.00
2: C2-C3-O4-H14 172°; C2-C3-C5-C6 -180°; C3-C5-C6-C7 -82°; C8-C9-N10-H19 26°, 5.51
3: C2-C3-O4-H14 -56°; C2-C3-C5-C6 65°; C3-C5-C6-C7 90°; C8-C9-N10-H19 27°, 6.32
4: C2-C3-O4-H14 -64°; C2-C3-C5-C6 171°; C3-C5-C6-C7 82°; C8-C9-N10-H19 26°, 8.45
5: C2-C3-O4-H14 -53°; C2-C3-C5-C6 -58°; C3-C5-C6-C7 93°; C8-C9-N10-H19 -156°, 9.01

## O=C(c1ccccc1)[C@@H]1CC[C@@H]1C#Cc1nnc2c(n1)CCCS2

1: O1-C2-C3-C4 -175°; O1-C2-C9-C10 2°, 0.00
2: O1-C2-C3-C4 -1°; O1-C2-C9-C10 3°, 0.41
3: O1-C2-C3-C4 12°; O1-C2-C9-C10 -11°, 2.41
4: O1-C2-C3-C4 8°; O1-C2-C9-C10 -9°, 3.06
5: O1-C2-C3-C4 11°; O1-C2-C9-C10 -10°, 3.15

## O=C(c1ccccc1)[C@@H]1CC[C@H]1C#Cc1nnc2c(n1)CCCS2

1: O1-C2-C3-C4 -180°; O1-C2-C9-C10 7°, 0.00
2: O1-C2-C3-C4 2°; O1-C2-C9-C10 4°, 5.99
3: O1-C2-C3-C4 2°; O1-C2-C9-C10 100°, 7.74
4: O1-C2-C3-C4 1°; O1-C2-C9-C10 100°, 7.97
5: O1-C2-C3-C4 177°; O1-C2-C9-C10 -3°, 8.89